# Conformers of C=C(CO/C=C/NC(C)=O)OC (computed, isolated molecules, atoms numbered as in the SMILES, hydrogens last, machine-learned potential, ±0.1 kcal/mol)

{"conformer": "1", "shape": "C1-C2-C3-O4 0°; C2-C3-O4-C5 179°; C3-O4-C5-C6 0°; C5-C6-N7-C8 -179°; C6-N7-C8-C9 178°", "relative_energy_kcal_per_mol": 0.00}
{"conformer": "2", "shape": "C1-C2-C3-O4 12°; C2-C3-O4-C5 80°; C3-O4-C5-C6 -7°; C5-C6-N7-C8 177°; C6-N7-C8-C9 -178°", "relative_energy_kcal_per_mol": 0.42}
{"conformer": "3", "shape": "C1-C2-C3-O4 8°; C2-C3-O4-C5 78°; C3-O4-C5-C6 161°; C5-C6-N7-C8 179°; C6-N7-C8-C9 -178°", "relative_energy_kcal_per_mol": 1.47}
{"conformer": "4", "shape": "C1-C2-C3-O4 -3°; C2-C3-O4-C5 -178°; C3-O4-C5-C6 -171°; C5-C6-N7-C8 -2°; C6-N7-C8-C9 -179°", "relative_energy_kcal_per_mol": 1.82}
{"conformer": "5", "shape": "C1-C2-C3-O4 -1°; C2-C3-O4-C5 -172°; C3-O4-C5-C6 -142°; C5-C6-N7-C8 -177°; C6-N7-C8-C9 -177°", "relative_energy_kcal_per_mol": 1.91}